Reaction enthalpies from bond strengths, computed (isolated molecules, 298.15 K, bond dissociation enthalpies in kJ/mol, from a machine-learned potential, ±2 kJ/mol)

C=Cc1ccc(S)s1 + chloromethane (CCl) → methane (C) + C=Cc1cc(Cl)c(S)s1; broken H-C in C=Cc1ccc(S)s1 486.5, C-Cl in chloromethane (CCl) 349.7; formed H-C in methane (C) 438.0, C-Cl in C=Cc1cc(Cl)c(S)s1 411.7; ΔH 836.2 - 849.7 = -13.5 kJ/mol